**Reaction enthalpies from bond strengths (computed, gas phase, 298.15 K, bond dissociation enthalpies in kcal/mol, from a machine-learned potential, ±0.5 kcal/mol)**

CC(=O)CCOC(C)=O + F → CC(=O)CC(F)OC(C)=O + [H][H]; broken C-H in CC(=O)CCOC(C)=O 98.7, F-H in F 136.3; formed C-F in CC(=O)CC(F)OC(C)=O 117.2, H-H in [H][H] 104.1; ΔH 235.0 - 221.3 = 13.7 kcal/mol

CC(=O)CCS + ClCl → CC(=O)Cl + SCCCl; broken C-C in CC(=O)CCS 83.7, Cl-Cl in ClCl 57.8; formed C-Cl in CC(=O)Cl 84.2, C-Cl in SCCCl 83.9; ΔH 141.5 - 168.1 = -26.6 kcal/mol

CC(=O)CC[SiH3] + CCl → CCC[SiH3] + CC(=O)Cl; broken C-C in CC(=O)CC[SiH3] 81.5, C-Cl in CCl 83.6; formed C-C in CCC[SiH3] 87.1, C-Cl in CC(=O)Cl 84.2; ΔH 165.1 - 171.3 = -6.2 kcal/mol

CC(=O)NCCCC#N + ClCl → N#CCCl + CC(=O)NCCCl; broken C-C in CC(=O)NCCCC#N 85.3, Cl-Cl in ClCl 57.8; formed C-Cl in N#CCCl 71.1, C-Cl in CC(=O)NCCCl 86.4; ΔH 143.1 - 157.5 = -14.4 kcal/mol

CC(=O)NCCCO + BrBr → CC(=O)NC(Br)CCO + Br; broken C-H in CC(=O)NCCCO 91.9, Br-Br in BrBr 46.0; formed C-Br in CC(=O)NC(Br)CCO 65.8, H-Br in Br 87.2; ΔH 137.9 - 153.0 = -15.1 kcal/mol

CC(=O)NCCCl + N → NCCCl + CC(N)=O; broken C-N in CC(=O)NCCCl 96.3, N-H in N 107.2; formed C-N in NCCCl 86.2, N-H in CC(N)=O 111.6; ΔH 203.5 - 197.8 = 5.7 kcal/mol

CC(=O)OCCC(N)=O + OO → CC(=O)OCCC(=O)O + NO; broken C-N in CC(=O)OCCC(N)=O 99.6, O-O in OO 50.1; formed C-O in CC(=O)OCCC(=O)O 109.7, N-O in NO 63.6; ΔH 149.7 - 173.3 = -23.6 kcal/mol